# Bond lengths and angles of COC(=O)/C=N\CP(C)C (computed, isolated molecules, atoms numbered as in the SMILES, hydrogens last)

| bond | length (Å) |
| --- | --- |
| C1-O2 | 1.433 |
| O2-C3 | 1.342 |
| C3=O4 | 1.206 |
| C3-C5 | 1.501 |
| C5=N6 | 1.272 |
| N6-C7 | 1.441 |
| C7-P8 | 1.861 |
| P8-C9 | 1.837 |
| P8-C10 | 1.833 |

| angle | value (degrees) |
| --- | --- |
| C1-O2-C3 | 114.4 |
| O2-C3-O4 | 123.6 |
| O2-C3-C5 | 108.9 |
| O4-C3-C5 | 127.4 |
| C3-C5-N6 | 128.3 |
| C5-N6-C7 | 123.0 |
| N6-C7-P8 | 112.6 |
| C7-P8-C9 | 100.5 |
| C7-P8-C10 | 101.3 |
| C9-P8-C10 | 99.4 |